**Bond strengths (computed, isolated molecules, 298.15 K, ±2 kJ/mol)**

**N#Cc1cnc(C(=O)O)cn1**

bond	radicals formed	bond dissociation enthalpy (kJ/mol)
C-C	[C]#N + O=C(O)c1cn[c]cn1	517.9
O-H	N#Cc1cnc(C([O])=O)cn1 + hydrogen atom ([H])	471.5
C-O	N#Cc1cnc([C]=O)cn1 + hydroxyl radical ([OH])	467.1
C-H	N#Cc1cnc(C(=O)O)[c]n1 + hydrogen atom ([H])	464.7
C-H	N#Cc1[c]nc(C(=O)O)cn1 + hydrogen atom ([H])	462.5
C-C	N#Cc1cn[c]cn1 + O=[C]O	417.1

**N#Cc1cnc(C=O)cn1**

bond	radicals formed	bond dissociation enthalpy (kJ/mol)
C-C	[C]#N + O=Cc1cn[c]cn1	519.0
C-H	N#Cc1cnc(C=O)[c]n1 + hydrogen atom ([H])	460.8
C-H	N#Cc1[c]nc(C=O)cn1 + hydrogen atom ([H])	458.4
C-H	N#Cc1cnc([C]=O)cn1 + hydrogen atom ([H])	391.9
C-C	N#Cc1cn[c]cn1 + formyl radical ([CH]=O)	387.1

**N#Cc1cnc(CO)cn1**

bond	radicals formed	bond dissociation enthalpy (kJ/mol)
C-C	[C]#N + OCc1cn[c]cn1	525.8
C-H	N#Cc1[c]nc(CO)cn1 + hydrogen atom ([H])	457.2
C-H	N#Cc1cnc(CO)[c]n1 + hydrogen atom ([H])	451.5
O-H	N#Cc1cnc(C[O])cn1 + hydrogen atom ([H])	444.8
C-C	N#Cc1cn[c]cn1 + [CH2]O	409.5
C-O	[CH2]c1cnc(C#N)cn1 + hydroxyl radical ([OH])	342.4
C-H	N#Cc1cnc([CH]O)cn1 + hydrogen atom ([H])	320.3

**N#Cc1cnc(Cc2ccccc2)cn1**

bond	radicals formed	bond dissociation enthalpy (kJ/mol)
C-C	[C]#N + [c]1cnc(Cc2ccccc2)cn1	525.8
C-H	N#Cc1cnc(Cc2cc[c]cc2)cn1 + hydrogen atom ([H])	473.2
C-H	N#Cc1cnc(Cc2c[c]ccc2)cn1 + hydrogen atom ([H])	471.8
C-H	N#Cc1cnc(Cc2[c]cccc2)cn1 + hydrogen atom ([H])	471.1
C-H	N#Cc1[c]nc(Cc2ccccc2)cn1 + hydrogen atom ([H])	454.0
C-H	N#Cc1cnc(Cc2ccccc2)[c]n1 + hydrogen atom ([H])	451.1
C-C	[CH2]c1cnc(C#N)cn1 + phenyl radical ([c]1ccccc1)	380.2
C-C	N#Cc1cn[c]cn1 + benzyl radical ([CH2]c1ccccc1)	373.4
C-H	N#Cc1cnc([CH]c2ccccc2)cn1 + hydrogen atom ([H])	336.8

**N#Cc1cnc(Cl)cn1**

bond	radicals formed	bond dissociation enthalpy (kJ/mol)
C-C	[C]#N + Clc1cn[c]cn1	524.9
C-H	N#Cc1[c]nc(Cl)cn1 + hydrogen atom ([H])	459.0
C-H	N#Cc1cnc(Cl)[c]n1 + hydrogen atom ([H])	458.3
C-Cl	N#Cc1cn[c]cn1 + chlorine atom ([Cl])	386.8

**N#Cc1cnc(N)cn1**

bond	radicals formed	bond dissociation enthalpy (kJ/mol)
C-C	[C]#N + Nc1cn[c]cn1	538.5
C-H	N#Cc1[c]nc(N)cn1 + hydrogen atom ([H])	455.3
C-N	N#Cc1cn[c]cn1 + amino radical ([NH2])	452.9
C-H	N#Cc1cnc(N)[c]n1 + hydrogen atom ([H])	444.7
N-H	N#Cc1cnc([NH])cn1 + hydrogen atom ([H])	406.7